Distorted molecules, computed positions (bohr) and forces (hartree/bohr, ±0.00018). Atoms in the order of the SMILES, hydrogens last

# CC(C)(C)[C@@H](Br)C[C@H]1CO1

Energy above the relaxed shape: 0.0198 hartree

atom x y z Fx Fy Fz
C1 3.939 -0.676 1.429 0.0001 0.0000 0.0000
C2 1.143 -1.230 1.862 0.0001 -0.0001 -0.0004
C3 0.649 -1.613 4.680 0.0000 0.0002 0.0002
C4 0.423 -3.688 0.500 0.0002 0.0006 -0.0002
C5 -0.560 0.884 0.828 0.0001 0.0006 0.0003
Br6 -0.084 4.067 2.719 0.0004 -0.0005 0.0006
C7 -0.253 1.493 -1.967 0.0005 0.0032 0.0028
C8 -2.352 3.129 -2.939 -0.0096 0.0644 0.0250
C9 -3.505 2.663 -5.402 0.0001 0.0030 -0.0001
O10 -4.753 1.891 -3.129 0.0038 0.0020 0.0020
H11 4.387 -0.551 -0.578 0.0000 0.0001 0.0000
H12 5.078 -2.195 2.229 0.0000 -0.0001 0.0000
H13 4.494 1.088 2.333 0.0000 -0.0001 0.0000
H14 1.243 0.018 5.781 0.0000 -0.0001 -0.0001
H15 -1.357 -1.933 5.036 -0.0001 -0.0001 0.0001
H16 1.689 -3.262 5.348 0.0000 0.0001 -0.0001
H17 -1.601 -4.054 0.644 0.0000 -0.0001 0.0000
H18 1.422 -5.263 1.373 0.0000 -0.0002 0.0000
H19 0.938 -3.656 -1.492 -0.0001 -0.0001 0.0000
H20 -2.525 0.406 1.209 -0.0002 -0.0002 0.0001
H21 1.565 2.406 -2.301 -0.0002 0.0001 -0.0002
H22 -0.289 -0.274 -3.030 -0.0008 0.0004 -0.0003
H23 -2.492 5.400 -2.010 0.0055 -0.0728 -0.0297
H24 -2.803 1.126 -6.557 0.0003 -0.0003 -0.0002
H25 -4.415 4.196 -6.403 0.0001 0.0000 -0.0001

# CO[C@@](O)(C[C@@H]1CO1)c1ccc(N)cc1

Energy above the relaxed shape: 0.1204 hartree

atom x y z Fx Fy Fz
C1 3.830 -0.121 2.890 0.0622 0.1012 -0.0106
O2 1.748 1.540 2.681 -0.0222 -0.0325 -0.0122
C3 -0.308 0.108 1.564 -0.0476 0.0599 0.0772
O4 -0.931 -2.049 2.895 -0.0231 0.0017 0.0708
C5 -2.574 2.050 1.688 -0.0436 -0.0678 0.0114
C6 -3.663 2.683 4.290 -0.0064 0.0573 -0.0008
C7 -2.101 3.409 6.542 -0.0279 -0.0356 -0.0343
O8 -3.618 1.061 6.365 0.0082 -0.0100 0.0030
C9 0.071 -0.583 -0.949 0.0077 -0.0589 -0.0625
C10 1.172 1.144 -2.561 0.0047 -0.0620 -0.0714
C11 1.752 0.480 -5.080 -0.0450 -0.0707 -0.0120
C12 0.897 -2.068 -6.200 -0.0091 0.0765 0.1868
N13 1.305 -2.572 -8.495 0.0372 -0.0451 -0.1360
C14 -0.273 -3.751 -4.400 0.0330 0.0827 0.0213
C15 -0.597 -3.088 -1.772 0.0802 0.1328 -0.1422
H16 5.259 1.382 3.709 -0.0166 -0.0413 -0.0061
H17 4.648 -0.513 1.027 -0.0074 -0.0123 0.0039
H18 3.521 -1.619 4.087 -0.0056 -0.0359 0.0227
H19 -1.783 -1.591 4.656 0.0277 -0.0057 -0.0581
H20 -4.256 0.890 0.795 0.0326 0.0255 0.0070
H21 -2.236 3.707 0.614 0.0037 0.0154 -0.0086
H22 -5.484 3.831 4.129 0.0224 -0.0198 0.0011
H23 -2.789 4.622 7.933 -0.0091 0.0196 0.0171
H24 -0.177 3.009 6.371 0.0268 -0.0005 0.0020
H25 1.955 2.776 -1.977 0.0166 0.0567 0.0270
H26 2.534 1.622 -6.532 0.0112 0.0198 0.0002
H27 2.682 -1.673 -9.510 -0.0121 0.0052 0.0132
H28 1.434 -4.427 -9.004 -0.0093 0.0068 0.0054
H29 -0.600 -5.498 -5.089 -0.0192 -0.0600 -0.0139
H30 -1.432 -4.278 -0.784 -0.0700 -0.1030 0.0988

# C=C[C@@](N)(C#N)Cc1cccs1

Energy above the relaxed shape: 0.1922 hartree

atom x y z Fx Fy Fz
C1 -1.174 -6.267 1.858 -0.1628 0.0051 -0.0433
C2 -2.212 -4.216 0.489 0.0547 -0.0637 0.0608
C3 -0.593 -1.908 -0.048 -0.0698 -0.0858 -0.1285
N4 1.804 -2.490 0.108 0.1817 -0.0540 0.0220
C5 -1.008 -1.907 -3.076 0.0148 -0.0047 0.2381
N6 -1.387 -1.486 -5.039 -0.0362 0.0368 -0.2207
C7 -1.511 0.216 1.235 0.0230 0.0454 0.0838
C8 -0.090 2.583 0.839 -0.0364 0.0310 -0.0753
C9 -0.415 4.321 -1.138 -0.0312 -0.0202 -0.0393
C10 1.447 6.436 -1.328 -0.1104 -0.1263 0.0190
C11 2.888 6.086 0.519 0.1703 0.0264 0.1251
S12 2.457 3.254 2.383 0.0579 0.0546 0.0254
H13 0.576 -6.217 2.565 0.0625 -0.0048 0.0280
H14 -2.873 -7.971 2.417 0.0650 0.0510 -0.0183
H15 -4.057 -4.385 -0.232 -0.0202 0.0059 -0.0063
H16 2.606 -4.183 -0.773 -0.0397 0.0428 0.0233
H17 3.272 -1.210 -0.126 -0.0308 -0.0011 0.0046
H18 -1.146 -0.302 3.346 -0.0137 0.0064 -0.0309
H19 -3.431 0.493 0.973 -0.0373 0.0038 -0.0051
H20 -1.802 3.794 -2.740 0.0196 0.0159 0.0306
H21 1.474 7.700 -2.615 0.0005 0.0866 -0.0851
H22 4.819 7.531 0.964 -0.0615 -0.0511 -0.0078

# CC(=O)N[C@@H](O)/C=C\c1ccncc1

Energy above the relaxed shape: 0.1140 hartree

atom x y z Fx Fy Fz
C1 -6.392 0.196 -3.708 0.0049 0.0306 0.0741
C2 -3.581 -0.105 -3.769 -0.0430 -0.0082 -0.0671
O3 -2.600 -1.321 -5.482 0.0010 -0.0191 0.0062
N4 -2.179 1.357 -2.388 -0.0268 0.0639 0.0623
C5 0.336 1.193 -2.713 0.1394 0.0304 0.0243
O6 1.434 1.947 -5.046 -0.0086 0.0249 0.0105
C7 1.913 3.111 -0.868 -0.0221 -0.0107 -0.0008
C8 2.874 2.571 1.482 -0.0718 -0.0591 -0.0793
C9 2.572 0.283 2.928 0.0078 -0.0882 0.0016
C10 0.642 -1.712 2.385 0.0286 0.0299 0.0338
C11 0.848 -3.976 3.879 -0.0562 0.0035 -0.0303
N12 2.622 -4.529 5.538 -0.0216 -0.0056 -0.0022
C13 4.282 -2.747 5.935 0.0361 0.0287 -0.0108
C14 4.651 -0.474 4.728 -0.1716 -0.0531 -0.0725
H15 -6.993 1.732 -2.158 0.0080 -0.0325 -0.0424
H16 -7.069 0.415 -5.532 -0.0100 0.0214 -0.0343
H17 -7.231 -1.538 -3.207 -0.0084 -0.0237 0.0162
H18 -2.811 2.891 -1.319 0.0000 -0.0279 -0.0173
H19 1.090 -0.693 -2.441 -0.0085 -0.0068 0.0087
H20 0.841 0.786 -6.236 -0.0110 -0.0204 -0.0235
H21 2.106 5.062 -1.741 0.0006 -0.0288 0.0130
H22 3.590 3.901 2.506 0.0534 0.0874 0.0513
H23 -1.070 -1.274 1.187 0.0255 -0.0106 0.0170
H24 -0.817 -5.362 3.760 0.0309 0.0178 -0.0024
H25 5.707 -3.096 7.198 0.0305 -0.0205 0.0371
H26 5.865 0.855 4.890 0.0930 0.0764 0.0268